Computed conformers (isolated molecules, atoms numbered as in the SMILES, hydrogens last, ±0.4 kJ/mol):

C=C[C@@H](N/C=C\CC)OC:

{"conformer": "1", "shape": "C1-C2-C3-N4 18°; C2-C3-N4-C5 -153°; C3-N4-C5-C6 -156°; C5-C6-C7-C8 126°; C2-C3-O9-C10 170°", "delta_e_kj_per_mol": 0.0}
{"conformer": "2", "shape": "C1-C2-C3-N4 -141°; C2-C3-N4-C5 -175°; C3-N4-C5-C6 -146°; C5-C6-C7-C8 131°; C2-C3-O9-C10 -78°", "delta_e_kj_per_mol": 3.2}
{"conformer": "3", "shape": "C1-C2-C3-N4 105°; C2-C3-N4-C5 -85°; C3-N4-C5-C6 142°; C5-C6-C7-C8 90°; C2-C3-O9-C10 169°", "delta_e_kj_per_mol": 4.1}
{"conformer": "4", "shape": "C1-C2-C3-N4 106°; C2-C3-N4-C5 -84°; C3-N4-C5-C6 145°; C5-C6-C7-C8 -114°; C2-C3-O9-C10 170°", "delta_e_kj_per_mol": 4.9}
{"conformer": "5", "shape": "C1-C2-C3-N4 131°; C2-C3-N4-C5 -166°; C3-N4-C5-C6 152°; C5-C6-C7-C8 103°; C2-C3-O9-C10 -57°", "delta_e_kj_per_mol": 9.9}

CCc1cccc(C)c1C(C)C:

{"conformer": "1", "shape": "C1-C2-C3-C4 95°; C7-C9-C10-C11 -50°", "delta_e_kj_per_mol": 0.0}
{"conformer": "2", "shape": "C1-C2-C3-C4 76°; C7-C9-C10-C11 107°", "delta_e_kj_per_mol": 0.5}
{"conformer": "3", "shape": "C1-C2-C3-C4 -7°; C7-C9-C10-C11 80°", "delta_e_kj_per_mol": 4.5}
{"conformer": "4", "shape": "C1-C2-C3-C4 -20°; C7-C9-C10-C11 -132°", "delta_e_kj_per_mol": 5.6}
{"conformer": "5", "shape": "C1-C2-C3-C4 -99°; C7-C9-C10-C11 84°", "delta_e_kj_per_mol": 9.8}